Calculated positions (Å), relaxed molecules. Atoms in no particular order

30
C11H17NO
C -2.665 0.063 0.925
C -0.198 0.682 -0.693
C -1.237 -0.418 1.262
C 1.923 1.956 -3.509
H 2.263 -1.638 2.436
H -2.995 1.009 1.346
C 2.492 -0.155 0.795
H 2.621 1.127 -3.412
H -1.730 -2.341 0.350
C 0.682 1.775 -2.670
C -0.083 -0.144 0.355
O -0.359 2.354 -2.909
H 3.391 -0.628 0.425
C -1.799 -1.864 1.329
H 1.629 2.069 -4.548
H -4.045 -1.728 1.067
C 1.822 -0.757 1.997
H -2.830 0.070 -0.152
H 1.711 0.472 -1.459
N 0.829 0.927 -1.604
H 2.423 2.872 -3.197
H 1.242 -1.875 0.205
H -1.402 -2.534 2.089
H 1.367 -0.074 2.698
C 1.178 -0.886 0.644
H 2.470 0.922 0.713
H -0.988 -0.107 2.281
H -1.105 1.222 -0.920
C -3.197 -1.247 1.548
H -3.410 -1.123 2.609

SMILES: CC(=O)N/C=C(/C1CCC1)C1CC1

29
C11H12F4O2
H -1.331 -1.260 -3.804
H -0.257 2.321 -3.145
C 0.403 1.291 1.315
F -0.682 -1.669 4.504
F 1.456 -1.768 4.698
H 1.704 0.428 -1.648
C 0.809 0.421 0.304
F 0.407 0.035 5.240
O -1.545 1.125 -1.275
H 1.023 1.976 -1.140
C 1.108 -0.903 0.638
H 0.184 2.323 1.072
C 0.447 -0.960 4.350
H -2.476 -0.840 -2.500
H -1.338 1.063 -3.780
F 0.636 0.744 -4.023
C -0.399 1.249 -3.262
H -0.017 1.542 3.409
H 1.248 -2.364 2.202
H -1.616 -2.391 -2.470
C -1.539 -1.342 -2.736
H 1.418 -1.586 -0.140
H -1.537 0.843 -0.354
C 0.594 -0.459 2.945
C -0.406 0.583 -1.893
C 0.292 0.858 2.633
C 0.877 0.897 -1.119
C 1.005 -1.342 1.948
O -0.467 -0.814 -1.967

SMILES: CO[C@](O)(CF)Cc1ccc(C(F)(F)F)cc1